**Enthalpies of isomers, computed (isolated molecules, 298.15 K)**

**C13H17N5O3S2 (±0.3 kcal/mol)**

isomer: ΔH relative to the lowest isomer listed (kcal/mol)
O=S(=O)(N/C(=C\c1cnns1)c1ncon1)C1CCCCCC1: 0.0
O=S(=O)(N/C(=C/c1cnns1)c1ncon1)C1CCCCCC1: 3.3

**C18H24N2O3S (±0.3 kcal/mol)**

C=C[C@@H]1[C@@H](C)[C@H](S)C[C@@H](C)[C@@]1(O)N(C=O)C(=O)Nc1ccccc1: 0.0
C=C[C@@H]1[C@@H](C)[C@H](S)C[C@@H](C)[C@]1(O)N(C=O)C(=O)Nc1ccccc1: 0.2
C=C[C@@H]1[C@H](C)[C@@H](S)C[C@@H](C)[C@@]1(O)N(C=O)C(=O)Nc1ccccc1: 2.2
C=C[C@@H]1[C@@H](C)[C@@H](S)C[C@@H](C)[C@]1(O)N(C=O)C(=O)Nc1ccccc1: 5.1

**C11H14ClN5OS2 (±0.3 kcal/mol)**

O=C(Nc1nnc(Cl)s1)[C@@]12CSC[C@H]3N[C@]31CCCN2: 0.0
O=C(Nc1nnc(Cl)s1)[C@@]12CSC[C@@H]3N[C@@]31CCCN2: 4.3
O=C(Nc1nnc(Cl)s1)[C@@]12CSC[C@@H]3N[C@]31CCCN2: 33.2

**C6H9NO3 (±0.2 kcal/mol)**

NC(=O)C/C=C/CC(=O)O: 0.0
NC(=O)C/C=C\CC(=O)O: 0.7

**C10H18O (±0.2 kcal/mol)**

COC[C@@H]1C[C@H]2CCC[C@@H]1C2: 0.0
COC[C@@H]1C[C@@H]2CCC[C@H]1C2: 1.2

**C9H10N2O2 (±0.6 kcal/mol)**

Nc1c(C(=O)O)ccc2c1CCN2: 0.0
O=C(O)c1cc2c(cn1)CNCC2: 12.1
CCn1cc(C#N)c(C=O)c1CO: 38.5
N#C[C@@]12C[C@@H]1[C@H]1CC[C@@]1([N+](=O)[O-])C2: 119.2